Tautomers, calculated (isolated molecules, 298.15 K, ±0.6 kcal/mol)

tautomer A: tautomer B | ΔH (A to B) (kcal/mol) | ΔG (A to B) (kcal/mol) | B at equilibrium (%)
- COC1=CC(=S)CC(CO)=C1: COc1cc(S)cc(CO)c1 | -18.4 | -18.7 | >99
- CS(=O)(=O)C1=CC(S)=CC(=C2CC2)C1: CS(=O)(=O)c1cc(S)cc(C2CC2)c1 | -37.1 | -36.3 | >99
- CS(=O)(=O)C1=CC(=C2CC2)CC(S)=C1: CS(=O)(=O)c1cc(S)cc(C2CC2)c1 | -36.3 | -35.5 | >99
- CS(=O)(=O)C1=CC(=S)C=C(C2CC2)C1: CS(=O)(=O)c1cc(S)cc(C2CC2)c1 | -21.4 | -21.7 | >99
- CS(=O)(=O)C1=CC(=S)CC(=C2CC2)C1: CS(=O)(=O)c1cc(S)cc(C2CC2)c1 | -38.9 | -38.9 | >99